# Conformers, calculated (gas phase, atoms numbered as in the SMILES, hydrogens last, ±0.4 kJ/mol)

## C=C[C@@H](OC/C=C/CC(=O)O)[C@H]1CO1

conformer,shape,energy above the lowest (kJ/mol)
1,C1-C2-C3-O4 -7°; C2-C3-O4-C5 -84°; C3-O4-C5-C6 -75°; O4-C5-C6-C7 119°; C6-C7-C8-C9 125°,0.0
2,C1-C2-C3-O4 -138°; C2-C3-O4-C5 -171°; C3-O4-C5-C6 -90°; O4-C5-C6-C7 132°; C6-C7-C8-C9 116°; hydrogen bond O11-H···O14 1.85 Å,0.0
3,C1-C2-C3-O4 127°; C2-C3-O4-C5 -172°; C3-O4-C5-C6 170°; O4-C5-C6-C7 126°; C6-C7-C8-C9 -126°,1.8
4,C1-C2-C3-O4 -9°; C2-C3-O4-C5 -82°; C3-O4-C5-C6 174°; O4-C5-C6-C7 -125°; C6-C7-C8-C9 -131°,2.3
5,C1-C2-C3-O4 131°; C2-C3-O4-C5 -169°; C3-O4-C5-C6 179°; O4-C5-C6-C7 -124°; C6-C7-C8-C9 -133°,3.2

## C=C[C@@H](OC/C=C\CC(=O)O)[C@@H]1CO1

conformer,shape,energy above the lowest (kJ/mol)
1,C1-C2-C3-O4 122°; C2-C3-O4-C5 -71°; C3-O4-C5-C6 176°; O4-C5-C6-C7 -71°; C6-C7-C8-C9 102°; hydrogen bond O11-H···O4 1.79 Å,0.0
2,C1-C2-C3-O4 117°; C2-C3-O4-C5 -68°; C3-O4-C5-C6 -177°; O4-C5-C6-C7 69°; C6-C7-C8-C9 -103°; hydrogen bond O11-H···O4 1.81 Å,0.8
3,C1-C2-C3-O4 -123°; C2-C3-O4-C5 -155°; C3-O4-C5-C6 55°; O4-C5-C6-C7 -112°; C6-C7-C8-C9 106°,2.1
4,C1-C2-C3-O4 2°; C2-C3-O4-C5 -154°; C3-O4-C5-C6 63°; O4-C5-C6-C7 -117°; C6-C7-C8-C9 -106°,5.6
5,C1-C2-C3-O4 133°; C2-C3-O4-C5 -150°; C3-O4-C5-C6 -166°; O4-C5-C6-C7 115°; C6-C7-C8-C9 91°,6.0

## C=C[C@@H](OC/C=C\CC(=O)O)[C@H]1CO1

conformer,shape,energy above the lowest (kJ/mol)
1,C1-C2-C3-O4 131°; C2-C3-O4-C5 -164°; C3-O4-C5-C6 69°; O4-C5-C6-C7 -116°; C6-C7-C8-C9 108°,0.0
2,C1-C2-C3-O4 -1°; C2-C3-O4-C5 -161°; C3-O4-C5-C6 74°; O4-C5-C6-C7 -114°; C6-C7-C8-C9 131°,6.0
3,C1-C2-C3-O4 117°; C2-C3-O4-C5 -77°; C3-O4-C5-C6 173°; O4-C5-C6-C7 -70°; C6-C7-C8-C9 102°; hydrogen bond O11-H···O4 1.78 Å,8.3
4,C1-C2-C3-O4 -2°; C2-C3-O4-C5 -136°; C3-O4-C5-C6 -75°; O4-C5-C6-C7 125°; C6-C7-C8-C9 -109°; hydrogen bond O11-H···O14 1.88 Å,13.5
5,C1-C2-C3-O4 -2°; C2-C3-O4-C5 -169°; C3-O4-C5-C6 173°; O4-C5-C6-C7 133°; C6-C7-C8-C9 -145°,13.8

## C=C[C@@H](OC/C=C/CC(=O)O)N(C)C

conformer,shape,energy above the lowest (kJ/mol)
1,C1-C2-C3-O4 121°; C2-C3-O4-C5 -65°; C3-O4-C5-C6 -65°; O4-C5-C6-C7 118°; C6-C7-C8-C9 119°,0.0
2,C1-C2-C3-O4 -11°; C2-C3-O4-C5 -76°; C3-O4-C5-C6 -86°; O4-C5-C6-C7 -11°; C6-C7-C8-C9 -123°,0.1
3,C1-C2-C3-O4 -6°; C2-C3-O4-C5 -84°; C3-O4-C5-C6 166°; O4-C5-C6-C7 -5°; C6-C7-C8-C9 123°,0.2
4,C1-C2-C3-O4 -4°; C2-C3-O4-C5 -87°; C3-O4-C5-C6 177°; O4-C5-C6-C7 -127°; C6-C7-C8-C9 125°,1.5
5,C1-C2-C3-O4 -5°; C2-C3-O4-C5 -87°; C3-O4-C5-C6 175°; O4-C5-C6-C7 122°; C6-C7-C8-C9 129°,2.6